**Calculated isomers of C13H17NO (gas phase, 298.15 K, ±1 kJ/mol)**

{"isomer": "COc1ccc([C@@H]2C[C@H]2/C=C\\CN)cc1", "relative_enthalpy_kj_per_mol": 5.4}
{"isomer": "COc1ccc([C@@H]2C[C@@H]2/C=C\\CN)cc1", "relative_enthalpy_kj_per_mol": 3.2}
{"isomer": "COc1ccc([C@@H]2C[C@H]2/C=C/CN)cc1", "relative_enthalpy_kj_per_mol": 2.0}
{"isomer": "COc1ccc([C@@H]2C[C@@H]2/C=C/CN)cc1", "relative_enthalpy_kj_per_mol": 0.0}